Conformers (calculated, isolated molecules, atoms numbered as in the SMILES, hydrogens last, machine-learned potential, ±0.004 eV):

OCc1nccc(C(F)(F)F)n1:

conformer,shape,energy above the lowest (eV)
1,H13-O1-C2-C3 3°; O1-C2-C3-N4 -2°; C6-C7-C8-F9 119°; hydrogen bond O1-H···N4 2.04 Å,0.000
2,H13-O1-C2-C3 1°; O1-C2-C3-N4 179°; C6-C7-C8-F9 -180°; hydrogen bond O1-H···N12 2.04 Å,0.038
3,H13-O1-C2-C3 179°; O1-C2-C3-N4 94°; C6-C7-C8-F9 0°,0.201

OCc1nccc(OC(F)(F)F)n1:

conformer,shape,energy above the lowest (eV)
1,H14-O1-C2-C3 -2°; O1-C2-C3-N4 1°; C6-C7-O8-C9 -180°; C7-O8-C9-F10 180°; hydrogen bond O1-H···N4 2.04 Å,0.000
2,H14-O1-C2-C3 -2°; O1-C2-C3-N4 -179°; C6-C7-O8-C9 179°; C7-O8-C9-F10 62°; hydrogen bond O1-H···N13 2.04 Å,0.029
3,H14-O1-C2-C3 -1°; O1-C2-C3-N4 0°; C6-C7-O8-C9 0°; C7-O8-C9-F10 61°; hydrogen bond O1-H···N4 2.03 Å,0.072
4,H14-O1-C2-C3 -1°; O1-C2-C3-N4 -180°; C6-C7-O8-C9 1°; C7-O8-C9-F10 61°; hydrogen bond O1-H···N13 2.04 Å,0.083

Oc1ccnc(-c2ccc(F)cc2)n1:

conformer,shape,energy above the lowest (eV)
1,H15-O1-C2-C3 -180°; N5-C6-C7-C8 0°,0.000
2,H15-O1-C2-C3 0°; N5-C6-C7-C8 1°,0.193

Oc1nccc(-c2ccncc2)n1:

conformer,shape,energy above the lowest (eV)
1,H14-O1-C2-N3 0°; C5-C6-C7-C8 -162°,0.000
2,H14-O1-C2-N3 180°; C5-C6-C7-C8 -23°,0.018